## Calculated tautomers (isolated molecules, 298.15 K, machine-learned potential, ±0.018 eV)

tautomer A,tautomer B,ΔH (A to B) (eV),ΔG (A to B) (eV),B at equilibrium (%)
C=C(O)C(O)=CSC,CSCC(=O)C(C)=O,-0.672,-0.705,>99
CSC=C(O)C(C)=O,CSCC(=O)C(C)=O,-0.045,-0.054,89
C=C(O)C(=O)CSC,CSCC(=O)C(C)=O,-0.243,-0.284,>99
NCC=C(O)C(O)=CF,NCCC(=O)C(=O)CF,-0.408,-0.447,>99
NCCC(=O)C(O)=CF,NCCC(=O)C(=O)CF,-0.131,-0.154,>99
NCC=C(O)C(=O)CF,NCCC(=O)C(=O)CF,-0.100,-0.125,>99
O=CC=C(O)C(=O)CO,O=CCC(=O)C(=O)CO,0.205,0.146,<1
O=CC(=O)C(O)C=CO,O=CCC(=O)C(=O)CO,-0.411,-0.456,>99
O=CC(O)=C(O)C=CO,O=CCC(=O)C(=O)CO,0.004,-0.074,95
O=CCC(O)=C(O)C=O,O=CCC(=O)C(=O)CO,0.036,-0.024,72
C#CC=C(O)C(=O)O,C#CCC(=O)C(=O)O,-0.007,-0.054,89
C=C(C)C=C(O)C(=O)O,C=C(C)CC(=O)C(=O)O,0.003,-0.022,70
CC(C)=CC(=O)C(=O)O,C=C(C)CC(=O)C(=O)O,0.192,0.220,<1
CC#CC=C(O)C(=O)O,CC#CCC(=O)C(=O)O,0.037,0.022,30
CP(C)C=C(O)C(=O)O,CP(C)CC(=O)C(=O)O,-0.219,-0.205,>99
N#CC=C(O)C(=O)O,N#CCC(=O)C(=O)O,0.019,-0.005,55